Bonds broken and formed (computed, isolated molecules, 298.15 K, bond dissociation enthalpies in kJ/mol, ±3 kJ/mol)

CC(=O)Nc1cccc2ccc(OC(C)=O)cc12 + S -> CC(=O)Nc1cccc2ccc(S)cc12 + CC(=O)O; broken C-O in CC(=O)Nc1cccc2ccc(OC(C)=O)cc12 421.1, S-H in S 380.5; formed C-S in CC(=O)Nc1cccc2ccc(S)cc12 368.3, O-H in CC(=O)O 457.3; ΔH 801.6 - 825.6 = -24.0 kJ/mol